# Effects of one substituent, calculated (isolated molecules, 298.15 K, from a machine-learned potential, ±0.5 kcal/mol)

## Addition of water to the C≡N bond with O

substituent	molecule	product	reaction enthalpy (kcal/mol)
silyl	CP(C)C(O)(C#N)C[SiH3]	CP(C)C(O)(C[SiH3])C(N)=O	-24.3
H	CP(C)C(C)(O)C#N	CP(C)C(C)(O)C(N)=O	-23.8
4-(trifluoromethyl)phenyl	CP(C)C(O)(C#N)Cc1ccc(C(F)(F)F)cc1	CP(C)C(O)(Cc1ccc(C(F)(F)F)cc1)C(N)=O	-23.4
dihydroxyboryl	CP(C)C(O)(C#N)CB(O)O	CP(C)C(O)(CB(O)O)C(N)=O	-23.3
4-chlorophenyl	CP(C)C(O)(C#N)Cc1ccc(Cl)cc1	CP(C)C(O)(Cc1ccc(Cl)cc1)C(N)=O	-22.9

## Bond dissociation enthalpy

substituent	molecule	product	bond dissociation enthalpy (kcal/mol)
dimethylphosphino	CP(C)C1=CC(B(O)O)C1	CP(C)C1=CC(B(O)O)[CH]1 + [H]	91.4
4-pyridyl	OB(O)C1C=C(c2ccncc2)C1	OB(O)C1[CH]C(c2ccncc2)=C1 + [H]	91.6
chloromethyl	OB(O)C1C=C(CCl)C1	OB(O)C1[CH]C(CCl)=C1 + [H]	91.7
4-cyanophenyl	N#Cc1ccc(C2=CC(B(O)O)C2)cc1	N#Cc1ccc(C2=CC(B(O)O)[CH]2)cc1 + [H]	91.7
acetyl	CC(=O)C1=CC(B(O)O)C1	CC(=O)C1=CC(B(O)O)[CH]1 + [H]	92.2

substituent	molecule	product	bond dissociation enthalpy (kcal/mol)
4-methylphenyl	CNC(=O)C(N)c1ccc(C)cc1	CNC(=O)[C](N)c1ccc(C)cc1 + [H]	76.7
acetyl	CNC(=O)C(N)C(C)=O	CNC(=O)[C](N)C(C)=O + [H]	78.2
mercapto	CNC(=O)C(N)S	CNC(=O)[C](N)S + [H]	80.1
silyl	CNC(=O)C(N)[SiH3]	CNC(=O)[C](N)[SiH3] + [H]	82.1
acetamido	CNC(=O)C(N)NC(C)=O	CNC(=O)[C](N)NC(C)=O + [H]	83.0